## Computed bond strengths of CC(=O)Nc1nccc(OC(C)=O)n1 (gas phase, 298.15 K, machine-learned potential, ±0.6 kcal/mol)

| bond | radicals formed | bond dissociation enthalpy (kcal/mol) |
| --- | --- | --- |
| C-H | CC(=O)Nc1nc[c]c(OC(C)=O)n1 + hydrogen atom ([H]) | 115.7 |
| C-N | CC([NH])=O + CC(=O)Oc1ccn[c]n1 | 113.1 |
| C-H | CC(=O)Nc1n[c]cc(OC(C)=O)n1 + hydrogen atom ([H]) | 108.1 |
| N-H | CC(=O)[N]c1nccc(OC(C)=O)n1 + hydrogen atom ([H]) | 106.8 |
| C-H | [CH2]C(=O)Oc1ccnc(NC(C)=O)n1 + hydrogen atom ([H]) | 98.5 |
| C-O | CC(=O)Nc1n[c]ccn1 + CC([O])=O | 98.4 |
| C-H | [CH2]C(=O)Nc1nccc(OC(C)=O)n1 + hydrogen atom ([H]) | 98.0 |
| C-C | CC(=O)Nc1nccc(O[C]=O)n1 + methyl radical ([CH3]) | 92.4 |
| C-N | acetyl radical (C[C]=O) + CC(=O)Oc1ccnc([NH])n1 | 91.8 |
| C-C | methyl radical ([CH3]) + CC(=O)Oc1ccnc(N[C]=O)n1 | 88.7 |
| C-O | CC(=O)Nc1nccc([O])n1 + acetyl radical (C[C]=O) | 83.4 |